## Conformers of C(=C/[C@@H]1CCCC[C@@H]2CCCC[C@@H]2C1)/C1CCC1 (calculated, gas phase, atoms numbered as in the SMILES, hydrogens last, ±0.1 kcal/mol)

{"conformer": "1", "shape": "C1-C2-C3-C4 -153°; C2-C1-C15-C16 141°; C7 on C8 equatorial; C14 on C13 axial", "relative_energy_kcal_per_mol": 0.00}
{"conformer": "2", "shape": "C1-C2-C3-C4 -111°; C2-C1-C15-C16 128°; C7 on C8 equatorial; C14 on C13 axial", "relative_energy_kcal_per_mol": 0.08}
{"conformer": "3", "shape": "C1-C2-C3-C4 -121°; C2-C1-C15-C16 -137°; C7 on C8 axial; C14 on C13 equatorial", "relative_energy_kcal_per_mol": 5.01}
{"conformer": "4", "shape": "C1-C2-C3-C4 -136°; C2-C1-C15-C16 -80°", "relative_energy_kcal_per_mol": 5.82}
{"conformer": "5", "shape": "C1-C2-C3-C4 -157°; C2-C1-C15-C16 150°", "relative_energy_kcal_per_mol": 6.59}